# Calculated bond strengths (gas phase, 298.15 K, ±0.02 eV)

## C#CC1CCCC(C#N)C1

bond: radicals formed | bond dissociation enthalpy (eV)
- C-H: C#C[C]1CCCC(C#N)C1 + [H] | 3.797
- C-H: C#CC1CCC[C](C#N)C1 + [H] | 3.932
- C-H: C#CC1C[CH]CC(C#N)C1 + [H] | 4.316
- C-H: C#CC1CC[CH]C(C#N)C1 + [H] | 4.343
- C-H: C#CC1[CH]CCC(C#N)C1 + [H] | 4.348
- C-H: C#CC1[CH]C(C#N)CCC1 + [H] | 4.402
- C-C: C#CC1C[CH]CCC1 + [C]#N | 5.205
- C-C: [C]#C + N#CC1C[CH]CCC1 | 5.382
- C-H: [C]#CC1CCCC(C#N)C1 + [H] | 5.780

## COC(CSC)(OC)c1ccc(C#N)cc1

- C-C: CO[C](OC)c1ccc(C#N)cc1 + [CH2]SC | 3.028
- C-S: [CH2]C(OC)(OC)c1ccc(C#N)cc1 + C[S] | 3.211
- C-S: COC(C[S])(OC)c1ccc(C#N)cc1 + [CH3] | 3.212
- C-O: C[O] + CO[C](CSC)c1ccc(C#N)cc1 | 3.331
- C-O: [CH3] + COC([O])(CSC)c1ccc(C#N)cc1 | 3.614
- C-H: COC([CH]SC)(OC)c1ccc(C#N)cc1 + [H] | 4.022
- C-H: [CH2]SCC(OC)(OC)c1ccc(C#N)cc1 + [H] | 4.092
- C-H: [CH2]OC(CSC)(OC)c1ccc(C#N)cc1 + [H] | 4.223
- C-C: CO[C](CSC)OC + N#Cc1cc[c]cc1 | 4.331
- C-H: COC(CSC)(OC)c1c[c]c(C#N)cc1 + [H] | 4.957
- C-H: COC(CSC)(OC)c1[c]cc(C#N)cc1 + [H] | 4.976
- C-C: COC(CSC)(OC)c1cc[c]cc1 + [C]#N | 5.811

## O=C(CCc1ccccc1)Nc1cccc(Br)c1

- C-C: [CH2]C(=O)Nc1cccc(Br)c1 + [CH2]c1ccccc1 | 3.298
- C-Br: O=C(CCc1ccccc1)Nc1c[c]ccc1 + [Br] | 3.575
- C-N: O=[C]CCc1ccccc1 + [NH]c1cccc(Br)c1 | 3.721
- C-H: O=C(C[CH]c1ccccc1)Nc1cccc(Br)c1 + [H] | 3.844
- C-C: O=[C]Nc1cccc(Br)c1 + [CH2]Cc1ccccc1 | 3.926
- C-H: O=C([CH]Cc1ccccc1)Nc1cccc(Br)c1 + [H] | 4.128
- N-H: O=C(CCc1ccccc1)[N]c1cccc(Br)c1 + [H] | 4.203
- C-C: [CH2]CC(=O)Nc1cccc(Br)c1 + [c]1ccccc1 | 4.561
- C-N: [NH]C(=O)CCc1ccccc1 + Brc1c[c]ccc1 | 4.850
- C-H: O=C(CCc1[c]cccc1)Nc1cccc(Br)c1 + [H] | 4.873
- C-H: O=C(CCc1c[c]ccc1)Nc1cccc(Br)c1 + [H] | 4.883
- C-H: O=C(CCc1ccccc1)Nc1c[c]cc(Br)c1 + [H] | 4.886
- C-H: O=C(CCc1cc[c]cc1)Nc1cccc(Br)c1 + [H] | 4.911
- C-H: O=C(CCc1ccccc1)Nc1[c]ccc(Br)c1 + [H] | 4.953
- C-H: O=C(CCc1ccccc1)Nc1cc[c]c(Br)c1 + [H] | 4.972
- C-H: O=C(CCc1ccccc1)Nc1[c]c(Br)ccc1 + [H] | 4.981

## COC(=O)C1CC(=O)N(c2ccccc2)C1

- C-O: [CH3] + [O]C(=O)C1CC(=O)N(c2ccccc2)C1 | 3.845
- C-H: COC(=O)[C]1CC(=O)N(c2ccccc2)C1 + [H] | 3.922
- C-C: CO[C]=O + O=C1C[CH]CN1c1ccccc1 | 3.940
- C-H: COC(=O)C1[CH]N(c2ccccc2)C(=O)C1 + [H] | 4.029
- C-H: COC(=O)C1[CH]C(=O)N(c2ccccc2)C1 + [H] | 4.120
- C-H: [CH2]OC(=O)C1CC(=O)N(c2ccccc2)C1 + [H] | 4.326
- C-O: C[O] + O=[C]C1CC(=O)N(c2ccccc2)C1 | 4.398
- C-N: COC(=O)C1C[N]C(=O)C1 + [c]1ccccc1 | 4.704
- C-H: COC(=O)C1CC(=O)N(c2[c]cccc2)C1 + [H] | 4.866
- C-H: COC(=O)C1CC(=O)N(c2c[c]ccc2)C1 + [H] | 4.886
- C-H: COC(=O)C1CC(=O)N(c2cc[c]cc2)C1 + [H] | 4.917

## COC(=O)ONC1CC1C(C)=O

- N-O: COC([O])=O + CC(=O)C1CC1[NH] | 2.301
- C-O: CO[C]=O + CC(=O)C1CC1N[O] | 3.068
- C-N: COC(=O)O[NH] + CC(=O)C1[CH]C1 | 3.721
- C-C: COC(=O)ONC1CC1[C]=O + [CH3] | 3.730
- N-H: COC(=O)O[N]C1CC1C(C)=O + [H] | 3.755
- C-O: [CH3] + CC(=O)C1CC1NOC([O])=O | 3.797
- C-C: COC(=O)ONC1[CH]C1 + C[C]=O | 4.168
- C-H: [CH2]C(=O)C1CC1NOC(=O)OC + [H] | 4.202
- C-H: [CH2]OC(=O)ONC1CC1C(C)=O + [H] | 4.350
- C-O: C[O] + CC(=O)C1CC1NO[C]=O | 4.366
- C-H: COC(=O)ON[C]1CC1C(C)=O + [H] | 4.552
- C-H: COC(=O)ONC1C[C]1C(C)=O + [H] | 4.676
- C-H: COC(=O)ONC1[CH]C1C(C)=O + [H] | 4.801

## CC#CC(C)(O)C#N

- C-C: CC#C[C](O)C#N + [CH3] | 3.041
- C-O: CC#C[C](C)C#N + [OH] | 3.235
- C-H: [CH2]C#CC(C)(O)C#N + [H] | 3.989
- C-C: CC#C[C](C)O + [C]#N | 4.288
- C-H: [CH2]C(O)(C#N)C#CC + [H] | 4.564
- C-C: [C]#CC + C[C](O)C#N | 4.623
- O-H: CC#CC(C)([O])C#N + [H] | 4.767
- C-C: [CH3] + [C]#CC(C)(O)C#N | 5.535

## NCC(CS)CCO

- C-S: [CH2]C(CN)CCO + [SH] | 3.247
- C-C: NC[CH]CCO + [CH2]S | 3.522
- C-C: [CH2]N + OCC[CH]CS | 3.579
- S-H: NCC(C[S])CCO + [H] | 3.755
- C-C: [CH2]C(CN)CS + [CH2]O | 3.833
- C-N: [NH2] + [CH2]C(CS)CCO | 3.839
- C-C: NC[CH]CS + [CH2]CO | 3.883
- C-H: NCC(CS)C[CH]O + [H] | 4.040
- C-H: N[CH]C(CS)CCO + [H] | 4.056
- C-H: NC[C](CS)CCO + [H] | 4.057
- C-H: NCC([CH]S)CCO + [H] | 4.109
- C-O: [CH2]CC(CN)CS + [OH] | 4.159
- C-H: NCC([CH]CO)CS + [H] | 4.278
- N-H: [NH]CC(CS)CCO + [H] | 4.401
- O-H: NCC(CS)CC[O] + [H] | 4.658

## NCCC(O)CC(N)=O

- C-C: NCC[CH]O + [CH2]C(N)=O | 3.670
- C-C: [CH2]N + [CH2]C(O)CC(N)=O | 3.732
- C-N: [NH2] + [CH2]CC(O)CC(N)=O | 3.821
- C-C: [CH2]CN + NC(=O)C[CH]O | 3.859
- C-C: [CH2]C(O)CCN + N[C]=O | 3.947
- C-H: NCC[C](O)CC(N)=O + [H] | 4.004
- C-H: N[CH]CC(O)CC(N)=O + [H] | 4.050
- C-H: NCCC(O)[CH]C(N)=O + [H] | 4.213
- C-O: NCC[CH]CC(N)=O + [OH] | 4.261
- N-H: [NH]CCC(O)CC(N)=O + [H] | 4.364
- C-N: NCCC(O)C[C]=O + [NH2] | 4.372
- C-H: NC[CH]C(O)CC(N)=O + [H] | 4.380
- O-H: NCCC([O])CC(N)=O + [H] | 4.808
- N-H: [NH]C(=O)CC(O)CCN + [H] | 4.965